**Calculated heats of reaction (isolated molecules, 298.15 K, ±2 to 5 kJ/mol)**

reaction: heat of reaction (kJ/mol)
- C=CCOCC=CCC(=O)O + Cl ⇌ C=CCOCC(Cl)CCC(=O)O: -65
- C=CCOCC=CCC(=O)O + ClCl ⇌ C=CC(Cl)OCC=CCC(=O)O + Cl: -141
- C=CCOCC=CCC(=O)O + [H][H] ⇌ C=CCOCCCCC(=O)O: -120
- C=CCOCC=CCC(=O)O + Br ⇌ CC(Br)COCC=CCC(=O)O: -80
- N#CCCC=C=Cc1ccc(N)cc1 + C ⇌ CC#N + CCC=C=Cc1ccc(N)cc1: 10
- N#CCCC=C=Cc1ccc(N)cc1 + BrBr ⇌ N#CCCC(Br)C(Br)=Cc1ccc(N)cc1: -160
- N#CCCC=C=Cc1ccc(N)cc1 + Br ⇌ N#CCCC=CC(Br)c1ccc(N)cc1: -99
- N#CCCC=C=Cc1ccc(N)cc1 + O[N+](=O)[O-] ⇌ N#CCCC=C=Cc1ccc(N)c([N+](=O)[O-])c1 + O: -139
- COC(=O)C(O)C(=O)OCC=O + O ⇌ COC(=O)C(O)C(=O)OCC(O)O: -42
- COC(=O)C(O)C(=O)OCC=O + OO ⇌ COC(=O)C(O)C(=O)OCC(=O)O + O: -369
- COC(=O)C(O)C(=O)OCC=O + [H][H] ⇌ COC(=O)C(O)C(=O)OCCO: -90
- COC(=O)C(O)C(=O)OCC=O + O ⇌ CO + O=CCOC(=O)C(O)C(=O)O: 25
- CN=CS(C)(=O)=O + [H][H] ⇌ CNCS(C)(=O)=O: -110
- CN=CS(C)(=O)=O + ClCl ⇌ CN=CS(=O)(=O)CCl + Cl: -91
- CN=CS(C)(=O)=O + ClCl ⇌ CS(=O)(=O)C=NCCl + Cl: -108
- OCCC1CC(O)C1 + [H][H] ⇌ CC(CCO)CCO: -128
- OCCC1CC(O)C1 + C ⇌ CCC1CC(O)C1 + CO: 23
- OCCC1CC(O)C1 + [H][H] ⇌ CC(O)CCCCO: -142
- OCCC1CC(O)C1 + ClCl ⇌ OCCC1(Cl)CC(O)C1 + Cl: -137
- O=C(O)c1cccc(C(=O)C[N+](=O)[O-])c1 + 3 [H][H] ⇌ NCC(=O)c1cccc(C(=O)O)c1 + 2 O: -455
- O=C(O)c1cccc(C(=O)C[N+](=O)[O-])c1 + CO ⇌ COC(=O)c1cccc(C(=O)C[N+](=O)[O-])c1 + O: -22
- O=C(O)c1cccc(C(=O)C[N+](=O)[O-])c1 + O[N+](=O)[O-] ⇌ O=C(O)c1ccc([N+](=O)[O-])c(C(=O)C[N+](=O)[O-])c1 + O: -99
- O=C(O)c1cccc(C(=O)C[N+](=O)[O-])c1 + ClCl ⇌ O=C(O)c1cc(Cl)cc(C(=O)C[N+](=O)[O-])c1 + Cl: -114
- FC(F)(F)Oc1cc(CCCc2ccc3ccccc3c2)n[nH]1 + C ⇌ CCCc1cc(OC(F)(F)F)[nH]n1 + Cc1ccc2ccccc2c1: 19
- FC(F)(F)Oc1cc(CCCc2ccc3ccccc3c2)n[nH]1 + ClCl ⇌ FC(F)(F)Oc1cc(C(Cl)CCc2ccc3ccccc3c2)n[nH]1 + Cl: -127
- FC(F)(F)Oc1cc(CCCc2ccc3ccccc3c2)n[nH]1 + ClCl ⇌ FC(F)(F)Oc1cc(CCC(Cl)c2ccc3ccccc3c2)n[nH]1 + Cl: -131
- C#CCOc1cccc(Br)c1 + O[N+](=O)[O-] ⇌ C#CCOc1cc(Br)ccc1[N+](=O)[O-] + O: -100
- C#CCOc1cccc(Br)c1 + Cl ⇌ C#CCOc1cccc(Cl)c1 + Br: 5
- C#CCOc1cccc(Br)c1 + ClCl ⇌ C#CCOc1cccc(Br)c1Cl + Cl: -102
- C#CCOc1cccc(Br)c1 + C ⇌ C#CC + COc1cccc(Br)c1: 2